# Conformers of C=C[C@H](OC/C=C\C(C)(C)C)C(=O)OC (calculated, isolated molecules, atoms numbered as in the SMILES, hydrogens last, ±0.4 kJ/mol)

conformer: shape | energy above the lowest (kJ/mol)
1: C1-C2-C3-O4 0°; C2-C3-O4-C5 165°; C3-O4-C5-C6 81°; O4-C5-C6-C7 -125°; C6-C7-C8-C9 6° | 0.0
2: C1-C2-C3-O4 -134°; C2-C3-O4-C5 174°; C3-O4-C5-C6 -179°; O4-C5-C6-C7 -135°; C6-C7-C8-C9 -57° | 1.0
3: C1-C2-C3-O4 -133°; C2-C3-O4-C5 177°; C3-O4-C5-C6 -62°; O4-C5-C6-C7 -60°; C6-C7-C8-C9 -28° | 2.4
4: C1-C2-C3-O4 0°; C2-C3-O4-C5 169°; C3-O4-C5-C6 -179°; O4-C5-C6-C7 -155°; C6-C7-C8-C9 125° | 3.2